Effects of one substituent (computed, isolated molecules, 298.15 K, from a machine-learned potential, ±0.6 kcal/mol):

**Bond dissociation enthalpy**

substituent	molecule	product	bond dissociation enthalpy (kcal/mol)
methyl	COC(=O)C(C)NC(=O)c1ccccc1	COC(=O)C(C)NC(=O)c1[c]cccc1 + [H]	111.0
tert-butyl	COC(=O)C(NC(=O)c1ccccc1)C(C)(C)C	COC(=O)C(NC(=O)c1[c]cccc1)C(C)(C)C + [H]	111.0
amino	COC(=O)C(N)NC(=O)c1ccccc1	COC(=O)C(N)NC(=O)c1[c]cccc1 + [H]	111.0
hydroxymethyl	COC(=O)C(CO)NC(=O)c1ccccc1	COC(=O)C(CO)NC(=O)c1[c]cccc1 + [H]	111.1
H	COC(=O)CNC(=O)c1ccccc1	COC(=O)CNC(=O)c1[c]cccc1 + [H]	111.1
cyclopropyl	COC(=O)C(NC(=O)c1ccccc1)C1CC1	COC(=O)C(NC(=O)c1[c]cccc1)C1CC1 + [H]	111.1
bromo	COC(=O)C(Br)NC(=O)c1ccccc1	COC(=O)C(Br)NC(=O)c1[c]cccc1 + [H]	111.2
trifluoromethyl	COC(=O)C(NC(=O)c1ccccc1)C(F)(F)F	COC(=O)C(NC(=O)c1[c]cccc1)C(F)(F)F + [H]	111.3
ethynyl	C#CC(NC(=O)c1ccccc1)C(=O)OC	C#CC(NC(=O)c1[c]cccc1)C(=O)OC + [H]	111.3
cyano	COC(=O)C(C#N)NC(=O)c1ccccc1	COC(=O)C(C#N)NC(=O)c1[c]cccc1 + [H]	111.4
acetyl	COC(=O)C(NC(=O)c1ccccc1)C(C)=O	COC(=O)C(NC(=O)c1[c]cccc1)C(C)=O + [H]	111.4
nitro	COC(=O)C(NC(=O)c1ccccc1)[N+](=O)[O-]	COC(=O)C(NC(=O)c1[c]cccc1)[N+](=O)[O-] + [H]	111.5
carboxy	COC(=O)C(NC(=O)c1ccccc1)C(=O)O	COC(=O)C(NC(=O)c1[c]cccc1)C(=O)O + [H]	111.6
hydroxy	COC(=O)C(O)NC(=O)c1ccccc1	COC(=O)C(O)NC(=O)c1[c]cccc1 + [H]	111.6
ethyl	CCC(NC(=O)c1ccccc1)C(=O)OC	CCC(NC(=O)c1[c]cccc1)C(=O)OC + [H]	111.8
mercapto	COC(=O)C(S)NC(=O)c1ccccc1	COC(=O)C(S)NC(=O)c1[c]cccc1 + [H]	111.8
formyl	COC(=O)C(C=O)NC(=O)c1ccccc1	COC(=O)C(C=O)NC(=O)c1[c]cccc1 + [H]	112.0
aminomethyl	COC(=O)C(CN)NC(=O)c1ccccc1	COC(=O)C(CN)NC(=O)c1[c]cccc1 + [H]	112.1
dimethylamino	COC(=O)C(NC(=O)c1ccccc1)N(C)C	COC(=O)C(NC(=O)c1[c]cccc1)N(C)C + [H]	112.5
fluoro	COC(=O)C(F)NC(=O)c1ccccc1	COC(=O)C(F)NC(=O)c1[c]cccc1 + [H]	115.0

substituent	molecule	product	bond dissociation enthalpy (kcal/mol)
methoxymethyl	COCC(O)(O)Cc1ccccc1	COCC([O])(O)Cc1ccccc1 + [H]	106.1
isopropyl	CC(C)C(O)(O)Cc1ccccc1	CC(C)C([O])(O)Cc1ccccc1 + [H]	106.4
H	OC(O)Cc1ccccc1	[O]C(O)Cc1ccccc1 + [H]	106.6
4-pyridyl	OC(O)(Cc1ccccc1)c1ccncc1	[O]C(O)(Cc1ccccc1)c1ccncc1 + [H]	107.7
cyano	N#CC(O)(O)Cc1ccccc1	N#CC([O])(O)Cc1ccccc1 + [H]	110.6
methoxy	COC(O)(O)Cc1ccccc1	COC([O])(O)Cc1ccccc1 + [H]	111.2

**Hydrolysis of the C(=O)-O bond with O**

substituent	molecule	product	reaction enthalpy (kcal/mol)
dimethylamino	CN(C)CC(=O)OCCO	CN(C)CC(=O)O + OCCO	2.1
hydroxymethyl	O=C(CCO)OCCO	O=C(O)CCO + OCCO	3.6
aminomethyl	NCCC(=O)OCCO	NCCC(=O)O + OCCO	3.6
amino	NCC(=O)OCCO	NCC(=O)O + OCCO	3.7
hydroxy	O=C(CO)OCCO	O=C(O)CO + OCCO	3.7
vinyl	C=CCC(=O)OCCO	C=CCC(=O)O + OCCO	3.7
cyclopropyl	O=C(CC1CC1)OCCO	O=C(O)CC1CC1 + OCCO	3.9
trifluoromethyl	O=C(CC(F)(F)F)OCCO	O=C(O)CC(F)(F)F + OCCO	3.9
ethynyl	C#CCC(=O)OCCO	C#CCC(=O)O + OCCO	4.0
mercapto	O=C(CS)OCCO	O=C(O)CS + OCCO	4.0
methylthio	CSCC(=O)OCCO	CSCC(=O)O + OCCO	4.1
trifluoromethoxy	O=C(COC(F)(F)F)OCCO	O=C(O)COC(F)(F)F + OCCO	4.2
carbamoyl	NC(=O)CC(=O)OCCO	NC(=O)CC(=O)O + OCCO	4.3
methylsulfonyloxy	CS(=O)(=O)OCC(=O)OCCO	CS(=O)(=O)OCC(=O)O + OCCO	4.6
cyanomethyl	N#CCCC(=O)OCCO	N#CCCC(=O)O + OCCO	4.7
bromo	O=C(CBr)OCCO	O=C(O)CBr + OCCO	4.9
phenyl	O=C(Cc1ccccc1)OCCO	O=C(O)Cc1ccccc1 + OCCO	5.0
benzyl	O=C(CCc1ccccc1)OCCO	O=C(O)CCc1ccccc1 + OCCO	5.6
formyl	O=CCC(=O)OCCO	O=CCC(=O)O + OCCO	5.6
methylsulfonyl	CS(=O)(=O)CC(=O)OCCO	CS(=O)(=O)CC(=O)O + OCCO	7.2